**Calculated electron affinities of radicals (isolated molecules, 298.15 K, machine-learned potential, ±0.5 kcal/mol)**

radical: anion; electron affinity (kcal/mol)
- [NH]c1cccc(C(=O)O)c1: [NH-]c1cccc(C(=O)O)c1; 45.5
- Nc1cccc(C([O])=O)c1: Nc1cccc(C(=O)[O-])c1; 81.5